# Conformers of O=C(COc1ccccc1)OO[N+](=O)[O-] (calculated, isolated molecules, atoms numbered as in the SMILES, hydrogens last, ±0.004 eV)

conformer,shape,ΔE (eV)
1,O1-C2-C3-O4 -14°; C2-C3-O4-C5 -74°; C3-O4-C5-C6 -177°; O1-C2-O11-O12 -5°; C2-O11-O12-N13 82°,0.000
2,O1-C2-C3-O4 163°; C2-C3-O4-C5 -76°; C3-O4-C5-C6 -174°; O1-C2-O11-O12 5°; C2-O11-O12-N13 -82°,0.014
3,O1-C2-C3-O4 -168°; C2-C3-O4-C5 77°; C3-O4-C5-C6 -8°; O1-C2-O11-O12 -5°; C2-O11-O12-N13 82°,0.015
4,O1-C2-C3-O4 155°; C2-C3-O4-C5 -70°; C3-O4-C5-C6 180°; O1-C2-O11-O12 -5°; C2-O11-O12-N13 81°,0.016
5,O1-C2-C3-O4 15°; C2-C3-O4-C5 74°; C3-O4-C5-C6 179°; O1-C2-O11-O12 -1°; C2-O11-O12-N13 81°,0.021